**Reaction enthalpies from bond strengths (calculated, isolated molecules, 298.15 K, bond dissociation enthalpies in kJ/mol, from a machine-learned potential, ±2 kJ/mol)**

CSc1ccc(Cc2ccccc2)nn1 + Cl → CSc1ccc(Cc2ccc(Cl)cc2)nn1 + [H][H]; broken C-H in CSc1ccc(Cc2ccccc2)nn1 472.5, Cl-H in Cl 431.1; formed C-Cl in CSc1ccc(Cc2ccc(Cl)cc2)nn1 406.2, H-H in [H][H] 435.4; ΔH 903.6 - 841.6 = 62.0 kJ/mol

CSc1ccc(Cl)nn1 + N → NCl + CSc1cccnn1; broken Cl-C in CSc1ccc(Cl)nn1 388.5, N-H in N 448.6; formed Cl-N in NCl 256.4, C-H in CSc1cccnn1 456.2; ΔH 837.1 - 712.6 = 124.5 kJ/mol